**Calculated tautomeric equilibria (isolated molecules, 298.15 K, ±1.5 kJ/mol)**

tautomer A,tautomer B,ΔH (A to B) (kJ/mol),ΔG (A to B) (kJ/mol)
CC(=O)OC1CCN1,C=C(O)OC1CCN1,103.2,108.6
COC(=O)C1CCN1,COC(O)=C1CCN1,124.0,121.5
O=C(O)C1CCN1,OC(O)=C1CCN1,119.7,115.0
O=C(O)CC1CCN1,OC(O)=CC1CCN1,81.5,81.1
O=CC1CCN1,OC=C1CCN1,34.4,32.6
CC(=O)C1CCO1,CC(O)=C1CCO1,45.6,46.6
CC(=O)C1CCO1,C=C(O)C1CCO1,38.2,43.3
CC(=O)OC1CCO1,C=C(O)OC1CCO1,101.7,106.5
COC(=O)C1CCO1,COC(O)=C1CCO1,109.1,106.6
O=C(O)CC1CCO1,OC(O)=CC1CCO1,83.0,81.8
O=CC1CCO1,OC=C1CCO1,22.5,24.3
C#CCC1CC1C=CNC(C)=O,C#CCC1CC1CC=NC(C)=O,44.1,44.2
C#CCC1CC1C=CNC(C)=O,C#CCC1CC1C=CN=C(C)O,56.3,59.1
C#CCC1CC1C=CNC(C)=O,C#CCC1CC1C=CNC(=C)O,103.7,104.5
C#CCC1CC1C=CNC(C)=O,C#CCC1CC1CC=NC(=C)O,104.2,105.7
C#CCC1CC1C=CO,C#CCC1CC1CC=O,-19.7,-23.7